**Calculated bond lengths and angles of COC(=O)CC(=O)c1cn[nH]c1S(N)(=O)=O (isolated molecules, atoms numbered as in the SMILES, hydrogens last)**

bond,length (Å)
C1-O2,1.435
O2-C3,1.335
C3=O4,1.204
C3-C5,1.511
C5-C6,1.516
C6=O7,1.218
C6-C8,1.465
C8:C9,1.416
C9:N10,1.327
N10:N11,1.343
N11:C12,1.340
C12-S13,1.763
S13-N14,1.612
S13=O15,1.427
S13=O16,1.418
C12:C8,1.391

angle,value (degrees)
C1-O2-C3,114.9
O2-C3-O4,124.5
O2-C3-C5,110.4
O4-C3-C5,125.1
C3-C5-C6,112.0
C5-C6-O7,120.9
C5-C6-C8,116.9
O7-C6-C8,122.1
C6-C8-C9,129.1
C6-C8-C12,127.0
C9-C8-C12,103.8
C8-C9-N10,111.8
C9-N10-N11,104.5
N10-N11-C12,113.5